**Geometry and vibrations (computed, isolated molecules, Å, at the energy minimum)**

C=C(/C=C\C(=O)OC)C(=O)O, C7H8O4:

19
C=C(/C=C\C(=O)OC)C(=O)O
H -0.5107 0.5190 -3.6467
H -1.7689 -1.9474 0.0005
C 1.5771 0.3251 -0.9133
C -1.0858 -1.1298 -0.1764
O 2.1602 1.5198 -1.1188
O -0.3448 0.8569 0.9300
C 0.3013 0.7356 -2.9665
O -1.1135 -0.8794 2.1303
H -1.1490 -0.7338 4.1380
H 0.1932 0.1563 3.3645
C 0.3935 0.1004 -1.7920
H 1.0236 1.4832 -3.2538
O 2.0166 -0.4897 -0.1440
C -0.8603 -0.1028 3.3057
H 2.9254 1.5392 -0.5310
C -0.7880 -0.2653 0.9835
H -1.4523 0.8087 3.2888
C -0.5860 -0.9250 -1.4008
H -0.9317 -1.5711 -2.1982

Harmonic vibrations (cm^-1): 31, 56, 74, 134, 150, 170, 212, 236, 323, 325, 388, 405, 524, 548, 569, 608, 673, 744, 772, 786, 820, 841, 920, 961, 985, 998, 1046, 1149, 1186, 1208, 1219, 1266, 1302, 1392, 1440, 1458, 1483, 1496, 1508, 1646, 1697, 1774, 1803, 3066, 3148, 3160, 3168, 3182, 3210, 3263, 3778
Zero-point energy: 90.5 kcal/mol
Entropy at 298.15 K (vibrations below 60 cm^-1 counted as 60): 439.0 J/(mol K)
Rotational constants (GHz): 2.009, 0.765, 0.643

COc1ccc(C[C@](N)(C#N)OC)cc1, C11H14N2O2:

29
COc1ccc(C[C@](N)(C#N)OC)cc1
N -1.8875 0.7903 -1.3894
C 2.8832 1.9104 3.4171
H -0.5543 0.4863 -3.7237
H 0.4508 1.6476 2.8970
C 2.0754 -0.5834 0.9138
C -3.0148 -1.1542 -2.0990
H 2.4176 2.8008 2.9911
H 3.8851 2.1525 3.7544
C -1.7422 -0.6292 -1.5314
H 1.1280 -1.9043 -0.4700
O 3.0339 0.8961 2.4434
H 3.0789 -0.9226 0.7015
C 0.9815 -1.1294 0.2692
H -1.0419 1.1859 -0.9992
H -1.6245 -0.8656 -4.1829
N -3.9836 -1.5884 -2.5570
C -0.3172 -0.6909 0.5536
C -1.5065 -1.2735 -0.1574
O -0.6700 -1.0711 -2.3468
C -0.6926 -0.5954 -3.6806
C 1.8984 0.4254 1.8644
H 0.1380 -1.0751 -4.1875
H -1.4718 0.6623 1.7418
H 2.2888 1.5602 4.2626
H -2.4088 -1.1255 0.4333
C 0.6170 0.8756 2.1619
H -2.1101 1.2466 -2.2620
H -1.3743 -2.3419 -0.3212
C -0.4764 0.3106 1.5031

Harmonic vibrations (cm^-1): 36, 49, 62, 93, 106, 137, 160, 187, 210, 230, 263, 278, 321, 349, 361, 404, 418, 426, 460, 478, 525, 567, 589, 625, 646, 724, 755, 777, 798, 830, 844, 855, 899, 955, 982, 993, 1030, 1034, 1082, 1119, 1130, 1183, 1184, 1197, 1209, 1213, 1216, 1238, 1268, 1293, 1306, 1338, 1360, 1389, 1456, 1478, 1480, 1480, 1506, 1507, 1517, 1519, 1556, 1629, 1651, 1666, 2286, 3017, 3022, 3072, 3084, 3090, 3128, 3154, 3159, 3179, 3192, 3209, 3220, 3514, 3616
Zero-point energy: 149.5 kcal/mol
Entropy at 298.15 K (vibrations below 60 cm^-1 counted as 60): 511.3 J/(mol K)
Rotational constants (GHz): 1.614, 0.277, 0.262

NCC(=O)C(=O)Cc1ccncc1, C9H10N2O2:

23
NCC(=O)C(=O)Cc1ccncc1
C -1.3817 -1.0754 2.3473
N -1.2992 -0.4898 3.6650
C -0.3731 1.6671 -2.8510
H -1.0654 1.8602 -3.6601
C -0.1207 -0.9803 1.5172
H 2.0720 1.1389 -0.0027
H 1.5971 3.3860 -0.9376
H -0.5629 -0.9368 4.1951
H -1.0320 0.4832 3.5937
H -1.6577 -2.1288 2.4146
N 0.2448 2.7357 -2.3411
C -0.1749 -1.5964 0.1103
H -0.7032 -0.4549 -2.8566
C 1.1025 2.5128 -1.3428
H -2.1868 -0.6090 1.7752
O 0.9035 -0.4673 1.9068
O -1.1072 -2.3041 -0.1935
C 0.7321 0.1468 -1.3642
C -0.1690 0.3685 -2.4021
C 1.3761 1.2534 -0.8217
C 0.9564 -1.2461 -0.8280
H 1.8999 -1.2893 -0.2881
H 0.9494 -1.9743 -1.6355

Harmonic vibrations (cm^-1): 22, 28, 52, 68, 88, 165, 183, 213, 280, 321, 375, 381, 385, 482, 530, 543, 595, 677, 690, 760, 783, 817, 843, 888, 904, 921, 937, 982, 1004, 1005, 1009, 1093, 1106, 1147, 1163, 1171, 1228, 1244, 1263, 1285, 1310, 1372, 1386, 1392, 1446, 1450, 1472, 1530, 1612, 1643, 1678, 1762, 1769, 3051, 3081, 3092, 3146, 3174, 3176, 3193, 3203, 3511, 3589
Zero-point energy: 113.9 kcal/mol
Entropy at 298.15 K (vibrations below 60 cm^-1 counted as 60): 469.3 J/(mol K)
Rotational constants (GHz): 1.396, 0.481, 0.428